Enthalpies of isomers, computed (isolated molecules, 298.15 K, machine-learned potential, ±0.2 kcal/mol)

C15H16S

isomer: ΔH relative to the lowest isomer listed (kcal/mol)
- C#CC[C@H](C=C)S/C=C\Cc1ccccc1: 0.5
- C#CC[C@H](C=C)S/C=C/Cc1ccccc1: 0.0

C6H9BrO

- C=C[C@H](Br)O/C=C\C: 0.0
- C=C[C@H](Br)O/C=C/C: 0.4

C7H12O4S

- COC(=O)[C@H](CC=O)C[S@](C)=O: 0.0
- COC(=O)[C@H](CC=O)C[S@@](C)=O: 0.1